Distorted molecules: computed positions (nm) and forces (kJ/mol/nm, ±9); atoms in the order of the SMILES, hydrogens last

**C=C/C=C/C=C/C=C\c1ccc(OC)cc1**

Energy above the relaxed shape: 273.9 kJ/mol

{"atoms": ["C", "C", "C", "C", "C", "C", "C", "C", "C", "C", "C", "C", "O", "C", "C", "C", "H", "H", "H", "H", "H", "H", "H", "H", "H", "H", "H", "H", "H", "H", "H", "H"],
 "positions": [[0.33, -0.4533, 0.3894], [0.2505, -0.363, 0.3307], [0.2535, -0.3327, 0.1892], [0.1722, -0.2424, 0.1305], [0.1746, -0.2111, -0.01], [0.093, -0.1201, -0.0675], [0.094, -0.0914, -0.2091], [0.0204, 0.002, -0.2729], [-0.0697, 0.1008, -0.2126], [-0.0402, 0.1681, -0.0942], [-0.1282, 0.261, -0.0389], [-0.2486, 0.2883, -0.1032], [-0.3418, 0.3762, -0.0578], [-0.3142, 0.441, 0.0647], [-0.2786, 0.2242, -0.2236], [-0.1827, 0.1477, -0.2493], [0.4023, -0.5097, 0.3319], [0.3244, -0.4728, 0.4954], [0.1786, -0.308, 0.3905], [0.3256, -0.3866, 0.1285], [0.1003, -0.189, 0.1918], [0.2467, -0.264, -0.0717], [0.021, -0.0683, -0.0051], [0.1578, -0.1548, -0.2696], [0.0259, 0.0038, -0.3812], [0.0544, 0.1502, -0.0449], [-0.1011, 0.3113, 0.0526], [-0.3027, 0.3688, 0.1457], [-0.3995, 0.5048, 0.0849], [-0.224, 0.5021, 0.0577], [-0.3718, 0.2479, -0.2729], [-0.2145, 0.0838, -0.3706]],
 "forces": [[44.0, -39.0, -24.0], [-43.0, 42.0, -38.0], [-1.0, -13.0, 23.0], [9.0, 3.0, 28.0], [9.0, -4.0, -44.0], [-6.0, -17.0, 24.0], [-112.0, 112.0, 103.0], [-368.0, 12.0, -394.0], [4993.0, -546.0, 3986.0], [1242.0, -23.0, 1049.0], [107.0, 45.0, 181.0], [-899.0, 1072.0, 765.0], [139.0, 13.0, 143.0], [-4.0, 44.0, 69.0], [-3817.0, 4988.0, 3841.0], [-2311.0, -7014.0, -12382.0], [-8.0, 13.0, 12.0], [-3.0, -4.0, 22.0], [2.0, -3.0, 1.0], [1.0, 2.0, -7.0], [-3.0, -2.0, -2.0], [-8.0, 11.0, 13.0], [-3.0, 3.0, -2.0], [5.0, 29.0, -28.0], [-58.0, 41.0, -9.0], [61.0, 101.0, 180.0], [-9.0, -22.0, -39.0], [-3.0, 11.0, -17.0], [-13.0, 17.0, 8.0], [-18.0, -8.0, -7.0], [291.0, -360.0, -288.0], [780.0, 1492.0, 2832.0]]}

**COc1ccc(C(=O)/C=C\[C@@H](O)Cl)cc1**

Energy above the relaxed shape: 73.4 kJ/mol

{"atoms": ["C", "O", "C", "C", "C", "C", "C", "O", "C", "C", "C", "O", "Cl", "C", "C", "H", "H", "H", "H", "H", "H", "H", "H", "H", "H", "H"],
 "positions": [[0.3427, -0.0394, 0.3596], [0.2976, -0.1253, 0.2657], [0.2012, -0.073, 0.184], [0.1441, 0.0488, 0.1954], [0.0418, 0.091, 0.1047], [-0.0014, 0.0068, 0.002], [-0.1063, 0.048, -0.0877], [-0.1718, 0.1505, -0.0552], [-0.1259, -0.0189, -0.2237], [-0.2247, -0.0075, -0.3057], [-0.3501, 0.0713, -0.3021], [-0.3984, 0.1133, -0.1832], [-0.3208, 0.2094, -0.4195], [0.0593, -0.1277, -0.0127], [0.1551, -0.1606, 0.0826], [0.389, 0.0552, 0.3226], [0.4198, -0.0927, 0.4161], [0.2637, -0.0196, 0.4328], [0.1736, 0.1182, 0.2676], [-0.0062, 0.1832, 0.1102], [-0.0441, -0.083, -0.2484], [-0.2149, -0.0618, -0.3994], [-0.4286, 0.0161, -0.3524], [-0.3225, 0.149, -0.1295], [0.028, -0.19, -0.0887], [0.2005, -0.2607, 0.0718]],
 "forces": [[1360.0, 1135.0, 2504.0], [-1074.0, -516.0, -2313.0], [-3.0, -2176.0, -717.0], [-1664.0, 1473.0, -1276.0], [1030.0, -2455.0, -213.0], [1607.0, -2588.0, 148.0], [-1531.0, 2252.0, -859.0], [437.0, -1392.0, -629.0], [2182.0, 181.0, 3618.0], [-1638.0, 11.0, -2210.0], [-500.0, 26.0, 17.0], [505.0, 358.0, 563.0], [94.0, 198.0, -96.0], [360.0, 3893.0, 2954.0], [134.0, -1306.0, -1160.0], [-525.0, -595.0, -12.0], [-2.0, 112.0, -191.0], [28.0, 440.0, -88.0], [429.0, 791.0, 1012.0], [-426.0, 1410.0, 379.0], [268.0, -284.0, -339.0], [-45.0, 44.0, 29.0], [-83.0, -102.0, -4.0], [-475.0, -270.0, -379.0], [-379.0, -1303.0, -1143.0], [-89.0, 660.0, 405.0]]}

**C#C[C@@H](F)COC**

Energy above the relaxed shape: 56.1 kJ/mol

{"atoms": ["C", "C", "C", "F", "C", "O", "C", "H", "H", "H", "H", "H", "H", "H"],
 "positions": [[0.3237, -0.0255, 0.0773], [0.2072, 0.0001, 0.0929], [0.0647, 0.0296, 0.1081], [0.0483, 0.1638, 0.138], [-0.0077, 0.0057, -0.0277], [-0.1483, 0.0057, 0.0097], [-0.2261, -0.0119, -0.1066], [0.427, -0.0474, 0.0649], [0.0226, -0.027, 0.1912], [0.0161, -0.1038, -0.0515], [0.0182, 0.0684, -0.0964], [-0.2053, 0.0665, -0.18], [-0.2068, -0.1092, -0.1526], [-0.3303, -0.0063, -0.0766]],
 "forces": [[84.0, -23.0, -11.0], [47.0, 33.0, 115.0], [78.0, 547.0, -1294.0], [71.0, 152.0, 260.0], [-2182.0, -6314.0, 6549.0], [1087.0, 506.0, -916.0], [-173.0, 17.0, 17.0], [-32.0, 3.0, -1.0], [-207.0, -108.0, -335.0], [-38.0, 1412.0, -311.0], [1357.0, 3800.0, -4016.0], [-58.0, -9.0, -14.0], [-1.0, -12.0, -12.0], [-32.0, -4.0, -32.0]]}

**CC1C=CCC=C1**

Energy above the relaxed shape: 164.1 kJ/mol

{"atoms": ["C", "C", "C", "C", "C", "C", "C", "H", "H", "H", "H", "H", "H", "H", "H", "H", "H"],
 "positions": [[-0.0979, 0.1011, -0.1642], [-0.0223, -0.0051, -0.1009], [0.1063, 0.028, -0.0508], [0.1583, 0.0217, 0.067], [0.0729, -0.0446, 0.1848], [-0.0516, -0.0944, 0.1412], [-0.1082, -0.0859, 0.0114], [-0.1159, 0.1784, -0.0902], [-0.0485, 0.1435, -0.2512], [-0.193, 0.0656, -0.2054], [-0.009, -0.0961, -0.1849], [0.1761, 0.0808, -0.1339], [0.2548, 0.0584, 0.0978], [0.0563, 0.0318, 0.2594], [0.1324, -0.1238, 0.2271], [-0.1264, -0.136, 0.206], [-0.2026, -0.1121, -0.0111]],
 "forces": [[-1248.0, 1268.0, -887.0], [-2142.0, -6662.0, -361.0], [3387.0, 2821.0, -3969.0], [-1108.0, -1458.0, 4018.0], [2951.0, 1652.0, -1107.0], [-4935.0, -827.0, -4538.0], [6409.0, 3038.0, 2221.0], [-219.0, 355.0, -106.0], [406.0, 204.0, 86.0], [19.0, -6.0, 400.0], [-28.0, 2143.0, 1633.0], [-1485.0, -1115.0, 1689.0], [135.0, 21.0, -357.0], [147.0, 151.0, 496.0], [324.0, -218.0, 444.0], [296.0, -320.0, 909.0], [-2909.0, -1048.0, -571.0]]}

**CC#C/C=C/C=C/C=C\CCl**

Energy above the relaxed shape: 103.4 kJ/mol

{"atoms": ["C", "C", "C", "C", "C", "C", "C", "C", "C", "C", "Cl", "H", "H", "H", "H", "H", "H", "H", "H", "H", "H", "H"],
 "positions": [[-0.0796, 0.4935, -0.2859], [-0.0377, 0.3578, -0.2502], [-0.0067, 0.2462, -0.217], [0.0311, 0.1159, -0.1897], [0.0056, 0.0518, -0.0692], [0.048, -0.0743, -0.0396], [0.022, -0.1393, 0.0764], [0.0581, -0.2767, 0.0966], [0.0492, -0.3498, 0.2176], [-0.0173, -0.2993, 0.3353], [-0.169, -0.3921, 0.3699], [-0.1641, 0.5318, -0.2143], [0.0019, 0.5693, -0.2596], [-0.0993, 0.5088, -0.3851], [0.0919, 0.0632, -0.2592], [-0.0398, 0.1026, 0.004], [0.1116, -0.1254, -0.1123], [-0.0257, -0.0936, 0.1635], [0.1258, -0.3302, 0.0199], [0.0846, -0.4529, 0.2253], [-0.0474, -0.1909, 0.3277], [0.0355, -0.3172, 0.4267]],
 "forces": [[626.0, 1566.0, 4493.0], [-408.0, 991.0, -311.0], [-185.0, 488.0, -327.0], [27.0, -1477.0, 2150.0], [1175.0, 1636.0, -3752.0], [1135.0, -2477.0, 265.0], [-128.0, -642.0, 571.0], [2218.0, -2613.0, 1367.0], [165.0, 947.0, -2804.0], [-1278.0, 1412.0, 726.0], [-268.0, -23.0, -171.0], [1100.0, -945.0, -1577.0], [-663.0, -1106.0, -368.0], [-847.0, 97.0, -2318.0], [231.0, -295.0, -698.0], [-1903.0, 1863.0, 2392.0], [-395.0, -76.0, 25.0], [-146.0, 288.0, -670.0], [-1439.0, 1025.0, 850.0], [19.0, 398.0, -338.0], [355.0, -1254.0, 202.0], [610.0, 198.0, 295.0]]}

**C#CCP(=O)(OC)OC**

Energy above the relaxed shape: 321.8 kJ/mol

{"atoms": ["C", "C", "C", "P", "O", "O", "C", "O", "C", "H", "H", "H", "H", "H", "H", "H", "H", "H"],
 "positions": [[0.0948, -0.1167, 0.3092], [0.0974, -0.1295, 0.1922], [0.111, -0.1256, 0.0495], [0.0383, 0.0162, -0.0384], [0.0997, 0.1504, 0.0019], [-0.1278, 0.0078, 0.0034], [-0.1483, 0.0998, 0.1066], [0.04, -0.0371, -0.1994], [0.0027, 0.0511, -0.3004], [0.0765, -0.0903, 0.4106], [0.064, -0.2173, -0.0004], [0.2217, -0.129, 0.0181], [-0.1622, 0.0455, 0.1886], [-0.0927, 0.187, 0.1056], [-0.2675, 0.1039, 0.0828], [0.0135, 0.0138, -0.3794], [0.0609, 0.1384, -0.2881], [-0.0986, 0.0697, -0.2733]],
 "forces": [[-499.0, 560.0, 2933.0], [135.0, 307.0, -2577.0], [1012.0, -1689.0, -2546.0], [-911.0, 1341.0, -351.0], [-1304.0, -3076.0, -1566.0], [4957.0, -561.0, -2540.0], [-6497.0, -150.0, -2770.0], [1316.0, -1012.0, 4357.0], [-2159.0, 5523.0, 11210.0], [203.0, -291.0, 42.0], [558.0, 1080.0, 686.0], [-1462.0, 101.0, 487.0], [793.0, -1667.0, 4007.0], [770.0, 1409.0, 50.0], [2184.0, 1636.0, 777.0], [1489.0, -5476.0, -11090.0], [442.0, 1180.0, -292.0], [-1024.0, 784.0, -819.0]]}